Computed reaction enthalpies from bond strengths (isolated molecules, 298.15 K, bond dissociation enthalpies in kJ/mol, machine-learned potential, ±2 kJ/mol)

C=CCc1cc(=O)cco1 + methane (C) -> CCc1cc(=O)cco1 + ethylene (C=C)
Broken: C-C in C=CCc1cc(=O)cco1 371.7, C-H in methane (C) 438.0
Formed: C-C in CCc1cc(=O)cco1 329.6, C-H in ethylene (C=C) 462.1
ΔH = 809.7 - 791.7 = 18.0 kJ/mol

CC(Cl)C(N)=O + hydrogen peroxide (OO) -> CC(Cl)C(=O)O + hydroxylamine (NO)
Broken: C-N in CC(Cl)C(N)=O 421.4, O-O in hydrogen peroxide (OO) 209.5
Formed: C-O in CC(Cl)C(=O)O 451.3, N-O in hydroxylamine (NO) 265.9
ΔH = 630.9 - 717.2 = -86.3 kJ/mol